Computed positions (Å), relaxed positions (Å), forces (kcal/mol/Å, ±0.2) and work on the way back, half of force times distance (kcal/mol), a distorted molecule. Atoms in the order of the SMILES, hydrogens last

**CCCC(=O)O[C@H](C)COC**

atom x y z x0 y0 z0 Fx Fy Fz work
C1 -2.085 3.485 -0.382 -2.074 3.458 -0.283 87.0 123.6 56.7 1.6
C2 -2.182 2.654 -1.483 -2.381 2.467 -1.398 -235.0 -165.9 118.0 43.9
C3 -1.999 1.175 -0.966 -2.067 1.033 -1.002 -53.7 -64.1 -72.6 7.7
C4 -0.647 0.821 -0.862 -0.589 0.776 -0.861 208.0 98.4 -29.1 3.8
O5 0.444 1.522 -1.238 0.285 1.473 -1.308 -119.5 -43.9 6.7 10.3
O6 -0.385 -0.193 -0.169 -0.362 -0.366 -0.183 -3.9 -105.7 28.0 8.9
C7 1.104 -0.860 -0.174 1.019 -0.760 -0.050 -88.6 128.5 104.8 16.7
C8 1.446 -1.412 -1.398 1.481 -1.478 -1.296 102.0 -40.6 7.6 3.5
C9 0.827 -1.551 1.116 1.041 -1.637 1.183 86.6 -122.2 56.3 16.4
O10 2.283 -2.174 1.528 2.375 -2.016 1.422 -19.0 106.3 -176.7 16.9
C11 2.491 -2.894 2.576 2.479 -2.833 2.565 143.3 46.2 -37.1 0.8
H12 -2.352 3.337 0.588 -2.652 3.225 0.612 -65.2 -48.2 52.9 13.1
H13 -1.053 3.528 0.051 -1.017 3.432 -0.023 10.1 11.1 -34.0 0.9
H14 -2.396 4.524 -0.478 -2.319 4.475 -0.583 4.6 3.7 -15.8 0.9
H15 -3.498 2.429 -1.613 -3.436 2.528 -1.666 81.0 32.7 -17.7 4.6
H16 -1.673 2.710 -2.276 -1.806 2.722 -2.287 83.7 28.5 -140.0 -4.6
H17 -2.488 0.617 -0.133 -2.556 0.760 -0.066 -5.7 39.8 1.5 3.1
H18 -2.377 0.249 -1.776 -2.430 0.330 -1.756 20.1 63.8 30.7 2.4
H19 1.512 0.057 0.183 1.620 0.132 0.122 37.6 13.5 -17.2 3.1
H20 0.857 -2.251 -1.473 0.847 -2.346 -1.481 -27.9 -51.9 -22.0 2.7
H21 2.562 -1.854 -0.915 2.506 -1.818 -1.161 -57.8 24.9 -52.8 8.6
H22 1.415 -0.777 -2.284 1.439 -0.812 -2.154 13.3 -0.3 11.9 0.9
H23 0.734 -0.964 2.100 0.637 -1.082 2.037 -26.7 -14.8 -49.6 3.7
H24 0.420 -2.620 0.936 0.410 -2.520 1.022 -19.6 51.1 18.1 3.4
H25 1.971 -3.645 2.608 1.902 -3.754 2.443 -115.7 -203.2 6.6 14.5
H26 3.552 -3.049 2.713 3.529 -3.081 2.693 8.8 -14.4 -9.5 0.2
H27 2.270 -2.376 3.318 2.121 -2.310 3.456 -47.6 103.2 174.4 19.0

Sum of the work: 207.0 kcal/mol. Energy above the relaxed shape: 217.8 kcal/mol